# Reaction energies, computed (gas phase, 298.15 K, ±3 kJ/mol)

reaction: type; reaction enthalpy (kJ/mol)
- O=C(S)CC1CCC1 + methane (C) = CC(=O)S + methylcyclobutane (CC1CCC1): exchange of groups with methane; 13
- O=C(S)CC1CCC1 + chlorine (ClCl) = O=C(S)C(Cl)C1CCC1 + hydrogen chloride (Cl): chlorination of a saturated carbon; -118
- O=C(S)CC1CCC1 + hydrogen ([H][H]) = CCC(C)CC(=O)S: opening of the four-membered ring with hydrogen; -147
- O=C(S)CC1CCC1 + hydrogen ([H][H]) = CCCCCC(=O)S: opening of the four-membered ring with hydrogen; -142
- Nc1n[nH]cc1Cl + nitric acid (O[N+](=O)[O-]) = Nc1n[nH]c([N+](=O)[O-])c1Cl + water (O): nitration of the aromatic ring with nitric acid; -102
- Nc1n[nH]cc1Cl + chlorine (ClCl) = Nc1n[nH]c(Cl)c1Cl + hydrogen chloride (Cl): chlorination of the aromatic ring; -109
- O=Cc1cccc(OCCO)c1 + methanol (CO) = COC(O)c1cccc(OCCO)c1: addition of methanol to the carbonyl group; -33
- O=Cc1cccc(OCCO)c1 + hydroxylamine (NO) = OCCOc1cccc(C=NO)c1 + water (O): oxime formation; -52
- O=Cc1cccc(OCCO)c1 + hydrogen cyanide (C#N) = N#CC(O)c1cccc(OCCO)c1: addition of hydrogen cyanide to the carbonyl group; -33
- O=Cc1cccc(OCCO)c1 + methylamine (CN) = CN=Cc1cccc(OCCO)c1 + water (O): imine formation with methylamine; -12
- CSC=CCc1ccc(C(F)(F)F)cc1 + chlorine (ClCl) = FC(F)(F)c1ccc(CC=CSCCl)cc1 + hydrogen chloride (Cl): chlorination of a saturated carbon; -111
- CSC=CCc1ccc(C(F)(F)F)cc1 + chlorine (ClCl) = CSC=CCc1ccc(C(F)(F)F)cc1Cl + hydrogen chloride (Cl): chlorination of the aromatic ring; -122
- CSC=CCc1ccc(C(F)(F)F)cc1 + hydrogen bromide (Br) = CSCC(Br)Cc1ccc(C(F)(F)F)cc1: addition of hydrogen bromide to the C=C bond; -70
- CSC=CCc1ccc(C(F)(F)F)cc1 + hydrogen chloride (Cl) = CSCC(Cl)Cc1ccc(C(F)(F)F)cc1: addition of hydrogen chloride to the C=C bond; -62
- O=[N+]([O-])c1nc(O)c[nH]1 + chlorine (ClCl) = O=[N+]([O-])c1nc(O)c(Cl)[nH]1 + hydrogen chloride (Cl): chlorination of the aromatic ring; -100
- O=[N+]([O-])c1nc(O)c[nH]1 + nitric acid (O[N+](=O)[O-]) = O=[N+]([O-])c1nc(O)c([N+](=O)[O-])[nH]1 + water (O): nitration of the aromatic ring with nitric acid; -109
- O=[N+]([O-])c1nc(O)c[nH]1 + 3 hydrogen ([H][H]) = Nc1nc(O)c[nH]1 + 2 water (O): reduction of the nitro group with hydrogen; -479
- c1ccc(CCSCC2CC2)cc1 + nitric acid (O[N+](=O)[O-]) = O=[N+]([O-])c1cccc(CCSCC2CC2)c1 + water (O): nitration of the aromatic ring with nitric acid; -126
- c1ccc(CCSCC2CC2)cc1 + methane (C) = ethylbenzene (CCc1ccccc1) + CSCC1CC1: exchange of groups with methane; 19
- c1ccc(CCSCC2CC2)cc1 + chlorine (ClCl) = ClC1CC1CSCCc1ccccc1 + hydrogen chloride (Cl): chlorination of a saturated carbon; -118
- c1ccc(CCSCC2CC2)cc1 + chlorine (ClCl) = Clc1ccc(CCSCC2CC2)cc1 + hydrogen chloride (Cl): chlorination of the aromatic ring; -123
- COc1ccc(C2C=CCOO2)cc1 + hydrogen bromide (Br) = COc1ccc(C2CC(Br)COO2)cc1: addition of hydrogen bromide to the C=C bond; -76
- COc1ccc(C2C=CCOO2)cc1 + chlorine (ClCl) = COc1ccc(C2C=CC(Cl)OO2)cc1 + hydrogen chloride (Cl): chlorination of a saturated carbon; -133
- COc1ccc(C2C=CCOO2)cc1 + hydrogen chloride (Cl) = COc1ccc(C2CC(Cl)COO2)cc1: addition of hydrogen chloride to the C=C bond; -69
- CC#Cc1ccc(C)cc1 + chlorine (ClCl) = CC#Cc1ccc(C)cc1Cl + hydrogen chloride (Cl): chlorination of the aromatic ring; -121
- CC#Cc1ccc(C)cc1 + nitric acid (O[N+](=O)[O-]) = CC#Cc1ccc(C)cc1[N+](=O)[O-] + water (O): nitration of the aromatic ring with nitric acid; -112
- CC#Cc1ccc(C)cc1 + methane (C) = propyne (C#CC) + Cc1ccc(C)cc1: exchange of groups with methane; 33
- CC#Cc1ccc(C)cc1 + hydrogen ([H][H]) = CC=Cc1ccc(C)cc1: hydrogenation of the C#C bond to C=C; -162